Vibrations (calculated, isolated molecules, harmonic)

CCO[C@H]1CCC[C@@H](S(N)(=O)=O)[C@H]1CCNc1cnc[nH]1, C13H24N4O3S:

Vibrational wavenumbers, cm⁻¹: 20, 29, 39, 43, 49, 57, 87, 105, 122, 141, 171, 184, 208, 213, 246, 263, 273, 278, 287, 299, 317, 370, 388, 413, 425, 441, 454, 474, 478, 518, 551, 588, 603, 638, 644, 673, 701, 703, 751, 786, 797, 804, 822, 822, 852, 863, 883, 909, 924, 931, 942, 950, 999, 1006, 1032, 1048, 1070, 1101, 1109, 1114, 1117, 1126, 1128, 1133, 1142, 1149, 1161, 1182, 1189, 1198, 1217, 1242, 1263, 1267, 1289, 1292, 1308, 1314, 1318, 1332, 1363, 1370, 1374, 1377, 1384, 1389, 1399, 1404, 1407, 1412, 1414, 1446, 1447, 1483, 1484, 1493, 1496, 1499, 1505, 1509, 1532, 1533, 1535, 1570, 1637, 2981, 2997, 3000, 3006, 3015, 3025, 3028, 3038, 3039, 3045, 3059, 3079, 3102, 3111, 3123, 3124, 3133, 3136, 3261, 3270, 3489, 3500, 3613, 3674
Zero-point energy: 1015 kJ/mol
Entropy at 298.15 K (vibrations below 60 cm^-1 counted as 60): 635.5 J/(mol K)
Rotational constants (GHz): 0.479, 0.156, 0.146

CCO[C@H]1CCC[C@@H](S(N)(=O)=O)[C@@H]1CCNc1cnc[nH]1, C13H24N4O3S:

Vibrational wavenumbers, cm⁻¹: 32, 42, 53, 56, 61, 99, 112, 123, 139, 144, 195, 210, 221, 236, 252, 270, 276, 294, 303, 322, 337, 360, 394, 415, 423, 450, 462, 485, 493, 502, 526, 540, 589, 608, 652, 673, 680, 692, 739, 767, 790, 792, 800, 818, 856, 870, 882, 905, 925, 931, 944, 976, 988, 1011, 1037, 1045, 1079, 1089, 1097, 1102, 1108, 1117, 1122, 1128, 1134, 1151, 1158, 1165, 1174, 1207, 1223, 1230, 1253, 1268, 1282, 1291, 1301, 1317, 1332, 1350, 1356, 1357, 1379, 1383, 1385, 1388, 1393, 1395, 1403, 1409, 1421, 1424, 1442, 1491, 1492, 1498, 1499, 1502, 1508, 1509, 1519, 1522, 1540, 1589, 1650, 2971, 3021, 3023, 3026, 3030, 3036, 3039, 3043, 3046, 3058, 3086, 3088, 3094, 3119, 3126, 3132, 3144, 3168, 3262, 3272, 3459, 3538, 3620, 3668
Zero-point energy: 1017 kJ/mol
Entropy at 298.15 K (vibrations below 60 cm^-1 counted as 60): 620.7 J/(mol K)
Rotational constants (GHz): 0.336, 0.273, 0.186